**Computed electron affinities of radicals (gas phase, 298.15 K, ±0.02 eV)**

| radical | anion | electron affinity (eV) |
| --- | --- | --- |
| CC(=O)NC(C)(C)C[NH] | CC(=O)NC(C)(C)C[NH-] | 1.574 |
| [CH2]C(=O)NC(C)(C)CN | [CH2-]C(=O)NC(C)(C)CN | 1.639 |
| CCN(c1ncon1)C(Br)CC[O] | CCN(c1ncon1)C(Br)CC[O-] | 2.378 |
| C=Cc1cccc([N]C[N+](=O)[O-])c1 | C=Cc1cccc([N-]C[N+](=O)[O-])c1 | 2.583 |
| CC(=O)[N]C(C)(C)CN | CC(=O)[N-]C(C)(C)CN | 2.853 |